## Computed bonds broken and formed (isolated molecules, 298.15 K, bond dissociation enthalpies in kcal/mol, ±0.5 kcal/mol)

C=CN(C)CC1CCC1 + hydrogen chloride, Cl -> chlorocyclobutane, ClC1CCC1 + C=CN(C)C; broken C-C in C=CN(C)CC1CCC1 81.0, Cl-H in hydrogen chloride, Cl 103.0; formed C-Cl in chlorocyclobutane, ClC1CCC1 87.2, C-H in C=CN(C)C 90.8; ΔH 184.0 - 178.0 = 6.0 kcal/mol

CSc1nc[nH]n1 + chlorine, ClCl -> ClCSc1nc[nH]n1 + hydrogen chloride, Cl; broken C-H in CSc1nc[nH]n1 95.3, Cl-Cl in chlorine, ClCl 57.8; formed C-Cl in ClCSc1nc[nH]n1 75.9, H-Cl in hydrogen chloride, Cl 103.0; ΔH 153.1 - 178.9 = -25.8 kcal/mol